Geometry and vibrations (calculated, isolated molecules, Å, at the energy minimum):

**CCOc1ccccc1/N=C/c1ncns1, C11H11N3OS**

Harmonic vibrations (cm^-1): 13, 51, 61, 65, 111, 124, 127, 196, 211, 255, 278, 291, 344, 372, 380, 483, 530, 561, 566, 579, 609, 657, 688, 714, 750, 764, 786, 802, 838, 866, 871, 897, 926, 948, 955, 974, 991, 1069, 1084, 1134, 1153, 1178, 1188, 1194, 1228, 1250, 1279, 1301, 1305, 1311, 1324, 1342, 1404, 1424, 1434, 1488, 1494, 1509, 1518, 1532, 1538, 1623, 1641, 1666, 3022, 3054, 3068, 3136, 3141, 3156, 3190, 3200, 3214, 3225, 3231
Zero-point energy: 129.9 kcal/mol
Entropy at 298.15 K (vibrations below 60 cm^-1 counted as 60): 509.3 J/(mol K)
Rotational constants (GHz): 0.799, 0.268, 0.206

27
C11H11N3OS
C 1.218 -2.295 1.676
C -1.611 0.155 -2.074
H -1.083 2.574 -1.939
C 0.718 3.601 0.735
H -1.125 0.614 -2.937
C -0.016 3.665 -0.440
C -2.034 -1.259 -2.380
H 0.897 -1.292 -0.220
H -2.730 -1.266 -3.217
H -0.226 4.619 -0.903
S 1.302 -2.262 3.386
N 1.612 -3.878 3.470
C 0.946 -1.125 0.850
H -2.522 -1.707 -1.517
C 0.513 1.182 0.726
H -1.170 -1.866 -2.643
C 1.635 -4.343 2.241
H -2.466 0.774 -1.789
O -0.693 0.090 -0.987
C -0.503 2.503 -1.032
C 0.957 2.364 1.316
H 1.824 -5.390 2.063
H 1.498 2.278 2.247
H 1.085 4.502 1.204
N 1.418 -3.500 1.193
N 0.797 0.002 1.434
C -0.239 1.259 -0.466

**OC(O)(Br)C[C@@H]1CO1, C4H7BrO3**

Harmonic vibrations (cm^-1): 63, 121, 181, 263, 271, 290, 339, 379, 392, 481, 535, 596, 647, 787, 884, 893, 944, 976, 1100, 1105, 1128, 1165, 1180, 1203, 1265, 1292, 1336, 1381, 1448, 1472, 1490, 1533, 3060, 3124, 3131, 3178, 3223, 3677, 3805
Zero-point energy: 72.0 kcal/mol
Entropy at 298.15 K (vibrations below 60 cm^-1 counted as 60): 385.5 J/(mol K)
Rotational constants (GHz): 2.203, 0.972, 0.813

15
C4H7BrO3
Br 1.764 1.965 0.548
H 0.344 2.565 -2.001
H 1.136 -0.801 1.398
H -0.632 -2.509 1.906
O -0.890 1.699 -0.270
C -0.766 -1.841 1.066
H -1.415 -2.189 0.274
C 0.423 -0.303 -0.631
H 1.386 -0.595 -1.045
O 0.578 1.632 -1.949
C 0.313 1.209 -0.684
H -0.367 -0.678 -1.284
O -0.950 -0.468 1.433
H -1.190 1.169 0.484
C 0.266 -0.854 0.757